# Isomers (computed, isolated molecules, 298.15 K, machine-learned potential, ±1 kJ/mol)

## C9H14N4

isomer: enthalpy above the lowest of these (kJ/mol)
- C1CN[C@H]2Cc3n[nH]nc3C[C@@H]2C1: 0
- C1CN[C@H]2Cc3n[nH]nc3C[C@H]2C1: 8

## C15H15NO

- C(/Cc1ccccc1)=N\COc1ccccc1: 0
- C(/Cc1ccccc1)=N/COc1ccccc1: 19

## C12H14O2S

- CS[C@H]1CC[C@H](Oc2ccccc2)C1=O: 0
- CS[C@H]1CC[C@@H](Oc2ccccc2)C1=O: 1